# Effects of one substituent (computed, gas phase, 298.15 K, ±3 kJ/mol)

## Bond dissociation enthalpy

substituent    molecule                   product                            bond dissociation enthalpy (kJ/mol)
methoxymethyl  COCNC(=O)Nc1ccc(Cl)cc1     COCNC(=O)[N]c1ccc(Cl)cc1 + [H]     389
dimethylamino  CN(C)NC(=O)Nc1ccc(Cl)cc1   CN(C)NC(=O)[N]c1ccc(Cl)cc1 + [H]   402
H              NC(=O)Nc1ccc(Cl)cc1        NC(=O)[N]c1ccc(Cl)cc1 + [H]        382
bromo          O=C(NBr)Nc1ccc(Cl)cc1      O=C([N]c1ccc(Cl)cc1)NBr + [H]      393
cyclobutyl     O=C(Nc1ccc(Cl)cc1)NC1CCC1  O=C([N]c1ccc(Cl)cc1)NC1CCC1 + [H]  379
fluoromethyl   O=C(NCF)Nc1ccc(Cl)cc1      O=C([N]c1ccc(Cl)cc1)NCF + [H]      381

## Proton affinity

substituent      molecule                              product                                   proton affinity (kJ/mol)
trifluoromethyl  CC(=O)OC(NC(=O)c1ccccc1)C(F)(F)F      CC(=O)OC(NC(=[OH+])c1ccccc1)C(F)(F)F      883
chloro           CC(=O)OC(Cl)NC(=O)c1ccccc1            CC(=O)OC(Cl)NC(=[OH+])c1ccccc1            884
acetyl           CC(=O)OC(NC(=O)c1ccccc1)C(C)=O        CC(=O)OC(NC(=[OH+])c1ccccc1)C(C)=O        901
cyano            CC(=O)OC(C#N)NC(=O)c1ccccc1           CC(=O)OC(C#N)NC(=[OH+])c1ccccc1           885
vinyl            C=CC(NC(=O)c1ccccc1)OC(C)=O           C=CC(NC(=[OH+])c1ccccc1)OC(C)=O           939
hydroxy          CC(=O)OC(O)NC(=O)c1ccccc1             CC(=O)OC(O)NC(=[OH+])c1ccccc1             915
methoxy          COC(NC(=O)c1ccccc1)OC(C)=O            COC(NC(=[OH+])c1ccccc1)OC(C)=O            937
methylthio       CSC(NC(=O)c1ccccc1)OC(C)=O            CSC(NC(=[OH+])c1ccccc1)OC(C)=O            906
bromo            CC(=O)OC(Br)NC(=O)c1ccccc1            CC(=O)OC(Br)NC(=[OH+])c1ccccc1            904
fluoro           CC(=O)OC(F)NC(=O)c1ccccc1             CC(=O)OC(F)NC(=[OH+])c1ccccc1             900
formyl           CC(=O)OC(C=O)NC(=O)c1ccccc1           CC(=O)OC(C=O)NC(=[OH+])c1ccccc1           921
cyclopropyl      CC(=O)OC(NC(=O)c1ccccc1)C1CC1         CC(=O)OC(NC(=[OH+])c1ccccc1)C1CC1         945
hydroxymethyl    CC(=O)OC(CO)NC(=O)c1ccccc1            CC(=O)OC(CO)NC(=[OH+])c1ccccc1            939
H                CC(=O)OCNC(=O)c1ccccc1                CC(=O)OCNC(=[OH+])c1ccccc1                923
methylsulfonyl   CC(=O)OC(NC(=O)c1ccccc1)S(C)(=O)=O    CC(=O)OC(NC(=[OH+])c1ccccc1)S(C)(=O)=O    914
ethynyl          C#CC(NC(=O)c1ccccc1)OC(C)=O           C#CC(NC(=[OH+])c1ccccc1)OC(C)=O           926
ethyl            CCC(NC(=O)c1ccccc1)OC(C)=O            CCC(NC(=[OH+])c1ccccc1)OC(C)=O            945
carbamoyl        CC(=O)OC(NC(=O)c1ccccc1)C(N)=O        CC(=O)OC(NC(=[OH+])c1ccccc1)C(N)=O        925
nitro            CC(=O)OC(NC(=O)c1ccccc1)[N+](=O)[O-]  CC(=O)OC(NC(=[OH+])c1ccccc1)[N+](=O)[O-]  882
tert-butyl       CC(=O)OC(NC(=O)c1ccccc1)C(C)(C)C      CC(=O)OC(NC(=[OH+])c1ccccc1)C(C)(C)C      954